# Tautomers (computed, gas phase, 298.15 K, ±2 kJ/mol)

tautomer A	tautomer B	ΔH (A to B) (kJ/mol)	ΔG (A to B) (kJ/mol)
O=C(OC=C(O)O)C(O)S	O=C(O)COC(=O)C(O)S	-110.0	-106.4
O=C(S)C(O)OC=C(O)O	O=C(O)COC(=O)C(O)S	-134.9	-139.8
OC(=S)C(O)OC=C(O)O	O=C(O)COC(=O)C(O)S	-145.3	-149.5
O=C(O)COC(O)C(=O)S	O=C(O)COC(=O)C(O)S	-23.6	-26.2
O=[N+]([O-])C(O)=C(O)OC=C(O)O	O=C(O)COC(=O)C(O)[N+](=O)[O-]	-177.6	-175.6
O=C(OC=C(O)O)C(O)=[N+]([O-])O	O=C(O)COC(=O)C(O)[N+](=O)[O-]	-130.9	-132.2
O=C(OC=C(O)O)C(O)[N+](=O)[O-]	O=C(O)COC(=O)C(O)[N+](=O)[O-]	-102.3	-102.2
O=C(O)COC(O)C(=O)[N+](=O)[O-]	O=C(O)COC(=O)C(O)[N+](=O)[O-]	-80.2	-82.7
OC=C(O)C(O)OCBr	O=C(OCBr)C(O)CO	-80.4	-79.7
O=C(CO)C(O)OCBr	O=C(OCBr)C(O)CO	-48.6	-47.1
O=CC(O)C(O)OCBr	O=C(OCBr)C(O)CO	-55.4	-55.7
OCC(O)=C(O)OCBr	O=C(OCBr)C(O)CO	-94.0	-93.8
OC(=Cc1ccccc1)C(O)OCBr	O=C(OCBr)C(O)Cc1ccccc1	-79.9	-79.0
O=C(Cc1ccccc1)C(O)OCBr	O=C(OCBr)C(O)Cc1ccccc1	-40.9	-40.4
OC(Cc1ccccc1)=C(O)OCBr	O=C(OCBr)C(O)Cc1ccccc1	-99.7	-98.7
OC(F)=C(O)OCBr	O=C(OCBr)C(O)F	-124.2	-122.5
O=C(F)C(O)OCBr	O=C(OCBr)C(O)F	-15.2	-15.0
OC(=S)C(O)OCBr	O=C(OCBr)C(O)S	-34.7	-37.9
O=C(S)C(O)OCBr	O=C(OCBr)C(O)S	-15.9	-17.5
OC(S)=C(O)OCBr	O=C(OCBr)C(O)S	-91.1	-91.1
O=C(C(O)OCBr)[N+](=O)[O-]	O=C(OCBr)C(O)[N+](=O)[O-]	-66.4	-66.4
O=[N+]([O-])C(O)=C(O)OCBr	O=C(OCBr)C(O)[N+](=O)[O-]	-61.2	-66.4
O=C(OCBr)C(O)=[N+]([O-])O	O=C(OCBr)C(O)[N+](=O)[O-]	-26.4	-31.2
O=C(c1ccccc1)C(O)OCBr	O=C(OCBr)C(O)c1ccccc1	-26.7	-27.5
OC(OCBr)=C(O)c1ccccc1	O=C(OCBr)C(O)c1ccccc1	-87.8	-87.6
O=C(C(O)OCC(F)(F)F)C(F)(F)F	O=C(OCC(F)(F)F)C(O)C(F)(F)F	-85.5	-85.4
OC(OCC(F)(F)F)=C(O)C(F)(F)F	O=C(OCC(F)(F)F)C(O)C(F)(F)F	-108.1	-108.4
OC(=C1CC1)C(O)OCC(F)(F)F	O=C(OCC(F)(F)F)C(O)C1CC1	-139.2	-136.5
O=C(C1CC1)C(O)OCC(F)(F)F	O=C(OCC(F)(F)F)C(O)C1CC1	-38.6	-37.8
OC(OCC(F)(F)F)=C(O)C1CC1	O=C(OCC(F)(F)F)C(O)C1CC1	-105.7	-105.6
O=C(CO)C(O)OCC(F)(F)F	O=C(OCC(F)(F)F)C(O)CO	-60.6	-58.0
OC=C(O)C(O)OCC(F)(F)F	O=C(OCC(F)(F)F)C(O)CO	-89.5	-88.6
O=CC(O)C(O)OCC(F)(F)F	O=C(OCC(F)(F)F)C(O)CO	-58.7	-60.4
OCC(O)=C(O)OCC(F)(F)F	O=C(OCC(F)(F)F)C(O)CO	-112.7	-111.9
O=C(Cc1ccccc1)C(O)OCC(F)(F)F	O=C(OCC(F)(F)F)C(O)Cc1ccccc1	-53.7	-52.2
OC(=Cc1ccccc1)C(O)OCC(F)(F)F	O=C(OCC(F)(F)F)C(O)Cc1ccccc1	-92.9	-92.1
OC(Cc1ccccc1)=C(O)OCC(F)(F)F	O=C(OCC(F)(F)F)C(O)Cc1ccccc1	-107.9	-105.9